# Bond dissociation enthalpies of C#CN1CCC(SC)CC1 (calculated, isolated molecules, 298.15 K, from a machine-learned potential, ±2 kJ/mol)

bond	radicals formed	bond dissociation enthalpy (kJ/mol)
C-N	[C]#C + CSC1CC[N]CC1	480.2
C-H	[C]#CN1CCC(SC)CC1 + hydrogen atom, [H]	472.6
C-H	C#CN1C[CH]C(SC)CC1 + hydrogen atom, [H]	419.5
C-H	C#CN1[CH]CC(SC)CC1 + hydrogen atom, [H]	391.4
C-H	C#CN1CCC(S[CH2])CC1 + hydrogen atom, [H]	389.0
C-H	C#CN1CC[C](SC)CC1 + hydrogen atom, [H]	385.6
C-S	C#CN1CCC([S])CC1 + methyl radical, [CH3]	306.9
C-S	C#CN1CC[CH]CC1 + C[S]	301.8